Computed geometry and vibrations (gas phase, Å, at the energy minimum):

C#CC[C@H](O)[C@H](O)CC(=C)C, C9H14O2

25
C9H14O2
C 1.75 -0.62 -0.71
C -1.34 2.71 0.49
H 0.76 1.26 1.00
H 1.87 -1.27 1.33
H -0.43 3.28 0.59
H -2.53 -0.12 -0.43
H 2.87 -2.18 0.22
H 2.59 1.07 -1.00
C -0.03 -3.56 0.13
H -0.80 -4.29 0.05
H -3.45 1.19 0.30
H -2.70 -0.06 1.31
O 2.77 0.32 -0.43
H 1.91 -1.06 -1.70
O 0.52 1.09 -1.69
C 1.89 -1.72 0.34
H -0.18 1.73 -1.52
C -0.03 0.61 0.63
C 0.39 0.05 -0.72
H -0.35 -0.68 -1.07
C -1.32 1.38 0.53
C 0.85 -2.74 0.23
H -0.16 -0.22 1.33
C -2.58 0.56 0.42
H -2.26 3.26 0.38

Frequencies (harmonic, cm-1): 40, 45, 95, 113, 145, 154, 182, 208, 275, 338, 345, 396, 405, 423, 434, 458, 480, 546, 567, 647, 654, 658, 726, 831, 868, 899, 923, 964, 969, 1006, 1014, 1069, 1069, 1094, 1109, 1133, 1206, 1220, 1275, 1290, 1296, 1331, 1341, 1369, 1405, 1417, 1434, 1450, 1456, 1481, 1489, 1494, 1503, 1698, 2176, 3012, 3031, 3037, 3044, 3062, 3093, 3105, 3107, 3130, 3140, 3230, 3461, 3770, 3790
Zero-point energy: 133.8 kcal/mol
Entropy at 298.15 K (vibrations below 60 cm^-1 counted as 60): 461.5 J/(mol K)
Rotational constants (GHz): 1.410, 0.774, 0.574

C#CC[C@H](O)[C@@H](O)CC(=C)C, C9H14O2

25
C9H14O2
H -2.37 1.65 -1.90
C 1.89 -1.18 2.58
H -0.57 3.49 0.74
H 2.46 -0.70 3.33
C 0.54 -1.79 -0.68
H -1.79 -0.34 -0.71
C -1.01 0.14 -0.12
H -0.58 -2.47 1.02
H -1.10 -0.20 0.92
H -1.94 3.31 -1.21
H -0.86 2.16 1.88
H -0.25 -2.22 -1.30
O 0.50 0.11 -2.02
H 0.22 1.03 -2.10
C 0.46 -2.44 0.70
H 0.61 2.18 0.92
C -1.17 1.64 -0.17
H 1.92 -1.55 -1.99
C -1.86 2.23 -1.15
O 1.81 -2.11 -1.22
C 0.35 -0.29 -0.66
H 0.80 -3.46 0.60
C -0.46 2.42 0.89
H 1.15 0.15 -0.06
C 1.25 -1.76 1.73

Frequencies (harmonic, cm-1): 38, 44, 92, 107, 139, 143, 179, 209, 312, 334, 336, 368, 394, 398, 431, 440, 459, 483, 577, 643, 653, 688, 738, 832, 862, 893, 909, 923, 988, 1006, 1020, 1068, 1076, 1098, 1115, 1133, 1207, 1252, 1256, 1288, 1292, 1334, 1368, 1371, 1387, 1418, 1428, 1450, 1460, 1472, 1480, 1491, 1502, 1700, 2176, 2997, 3031, 3036, 3040, 3060, 3094, 3095, 3104, 3130, 3140, 3230, 3462, 3790, 3808
Zero-point energy: 133.6 kcal/mol
Entropy at 298.15 K (vibrations below 60 cm^-1 counted as 60): 464.5 J/(mol K)
Rotational constants (GHz): 1.521, 0.740, 0.574

CC(C)[C@H]1C[C@H](C)CC[C@@H](CO[C@]2(/C=N\O)C[C@H](C(F)F)CS2)C1, C18H31F2NO2S

55
C18H31F2NO2S
H 1.87 -1.05 -4.70
H -2.31 2.37 -2.10
C 1.65 -1.19 3.81
H -2.25 0.67 -0.61
H 1.73 -2.25 1.91
H -2.57 -2.36 3.97
H -1.48 3.92 -3.80
H 2.51 -0.32 -2.38
H 0.21 0.45 3.51
O -2.37 0.75 3.24
C 2.67 -0.21 3.27
C -0.71 3.45 -1.20
N -2.94 -0.43 3.71
H -1.51 -2.59 0.91
H 1.26 1.85 -2.61
H -2.54 -1.14 1.00
H 1.99 -1.45 4.81
C 0.36 -1.64 -0.83
C -2.15 -1.43 3.62
H -3.07 1.39 3.39
C -0.73 -1.42 3.08
H 0.37 3.58 -1.29
H -0.09 -0.55 4.94
C -1.04 -1.08 -0.56
O -0.63 -0.93 1.77
H 2.75 0.70 3.86
S -0.07 -3.13 3.22
H 0.35 -2.69 -0.52
C 1.47 -0.15 -4.24
C -1.52 -1.50 0.82
C -1.23 2.45 -2.23
H -1.17 4.43 -1.36
C -0.67 1.03 -2.03
C 0.77 -1.57 -2.30
C -1.19 0.43 -0.72
C 0.87 0.99 -2.07
C -0.98 2.96 -3.65
H 2.32 -3.21 3.28
H 2.07 0.70 -4.57
H 0.45 -0.01 -4.61
H -1.36 2.26 -4.39
H -1.06 0.43 -2.86
F 3.90 -0.80 3.23
H -0.93 3.14 -0.18
H 0.08 3.11 -3.84
H -1.72 -1.56 -1.28
C 1.47 -0.26 -2.72
H -0.67 0.91 0.12
H -0.11 -1.72 -2.93
C 1.59 -2.47 2.97
F 2.37 0.15 1.99
H 1.45 -2.39 -2.53
C 0.24 -0.57 3.90
H 1.09 -1.13 -0.20
H 1.24 1.08 -1.05

Frequencies (harmonic, cm-1): 12, 20, 26, 44, 50, 70, 77, 85, 100, 108, 121, 144, 155, 171, 207, 215, 231, 235, 243, 247, 250, 260, 275, 287, 307, 309, 330, 359, 363, 371, 394, 416, 443, 456, 480, 487, 502, 513, 532, 568, 573, 596, 636, 665, 678, 773, 798, 812, 828, 843, 854, 861, 873, 880, 902, 920, 928, 937, 942, 950, 955, 972, 976, 984, 990, 1014, 1024, 1048, 1053, 1065, 1085, 1094, 1101, 1110, 1115, 1131, 1139, 1156, 1169, 1181, 1187, 1193, 1204, 1216, 1226, 1235, 1254, 1264, 1270, 1274, 1294, 1308, 1318, 1324, 1329, 1343, 1345, 1345, 1356, 1364, 1375, 1377, 1380, 1387, 1396, 1402, 1405, 1407, 1410, 1412, 1416, 1420, 1421, 1424, 1480, 1486, 1489, 1492, 1494, 1498, 1502, 1505, 1505, 1511, 1514, 1516, 1519, 1697, 2990, 2992, 3002, 3006, 3007, 3010, 3012, 3019, 3022, 3027, 3031, 3034, 3049, 3060, 3065, 3068, 3072, 3074, 3080, 3088, 3093, 3093, 3100, 3103, 3103, 3105, 3114, 3134, 3152, 3180, 3835
Zero-point energy: 300.6 kcal/mol
Entropy at 298.15 K (vibrations below 60 cm^-1 counted as 60): 711.5 J/(mol K)
Rotational constants (GHz): 0.292, 0.139, 0.123